Calculated effects of one substituent (isolated molecules, 298.15 K, machine-learned potential, ±0.6 kcal/mol)

Bond dissociation enthalpy

substituent: molecule, product, bond dissociation enthalpy (kcal/mol)
vinyl: C=CC(NC(=O)c1ccccc1)C(N)=O, C=CC(NC(=O)c1c[c]ccc1)C(N)=O + [H], 112.6
cyclopropyl: NC(=O)C(NC(=O)c1ccccc1)C1CC1, NC(=O)C(NC(=O)c1c[c]ccc1)C1CC1 + [H], 112.9
trifluoromethyl: NC(=O)C(NC(=O)c1ccccc1)C(F)(F)F, NC(=O)C(NC(=O)c1c[c]ccc1)C(F)(F)F + [H], 112.9
methyl: CC(NC(=O)c1ccccc1)C(N)=O, CC(NC(=O)c1c[c]ccc1)C(N)=O + [H], 112.9
H: NC(=O)CNC(=O)c1ccccc1, NC(=O)CNC(=O)c1c[c]ccc1 + [H], 113.0

Hydrolysis of the C(=O)-N bond with O

substituent: molecule, product, reaction enthalpy (kcal/mol)
ethynyl: C#CC(NC(=O)c1ccccc1)C(C)=O, C#CC(N)C(C)=O + O=C(O)c1ccccc1, 4.7
acetyl: CC(=O)C(NC(=O)c1ccccc1)C(C)=O, CC(=O)C(N)C(C)=O + O=C(O)c1ccccc1, 6.7
methyl: CC(=O)C(C)NC(=O)c1ccccc1, CC(=O)C(C)N + O=C(O)c1ccccc1, 7.1
isopropyl: CC(=O)C(NC(=O)c1ccccc1)C(C)C, CC(=O)C(N)C(C)C + O=C(O)c1ccccc1, 7.1
amino: CC(=O)C(N)NC(=O)c1ccccc1, CC(=O)C(N)N + O=C(O)c1ccccc1, 7.6

Proton affinity

substituent: molecule, product, proton affinity (kcal/mol)
hydroxy: CC(=O)Nc1cncc(O)c1, CC(=O)Nc1c[nH+]cc(O)c1, 226.0
methoxycarbonyl: COC(=O)c1cncc(NC(C)=O)c1, COC(=O)c1c[nH+]cc(NC(C)=O)c1, 226.2
methylthio: CSc1cncc(NC(C)=O)c1, CSc1c[nH+]cc(NC(C)=O)c1, 228.1
isopropyl: CC(=O)Nc1cncc(C(C)C)c1, CC(=O)Nc1c[nH+]cc(C(C)C)c1, 230.8
tert-butyl: CC(=O)Nc1cncc(C(C)(C)C)c1, CC(=O)Nc1c[nH+]cc(C(C)(C)C)c1, 231.8